Conformers of CCOC#C[C@](C)(Br)Oc1nnc([C@@](Br)(OC)OC#N)o1 (computed, gas phase, atoms numbered as in the SMILES, hydrogens last, ±0.4 kJ/mol):

conformer	shape	ΔE (kJ/mol)
1	C1-C2-O3-C4 -66°; C5-C6-O9-C10 -55°; C6-O9-C10-N11 -18°; N12-C13-C14-Br15 -117°; C13-C14-O16-C17 -68°	0.00
2	C1-C2-O3-C4 -67°; C5-C6-O9-C10 178°; C6-O9-C10-N11 10°; N12-C13-C14-Br15 103°; C13-C14-O16-C17 -179°	0.17
3	C1-C2-O3-C4 172°; C5-C6-O9-C10 39°; C6-O9-C10-N11 -158°; N12-C13-C14-Br15 -24°; C13-C14-O16-C17 -51°	2.80
4	C1-C2-O3-C4 -69°; C5-C6-O9-C10 179°; C6-O9-C10-N11 7°; N12-C13-C14-Br15 -122°; C13-C14-O16-C17 -68°	3.70